Bond dissociation enthalpies, computed (gas phase, 298.15 K, some bonds left out, machine-learned potential, ±0.02 eV):

**O=CC(c1ncns1)c1ncccc1Cl**

bond: radicals formed, bond dissociation enthalpy (eV)
C-C: [CH]=O + Clc1cccnc1[CH]c1ncns1, 2.572
C-C: O=C[CH]c1ncccc1Cl + [c]1ncns1, 3.806
C-C: O=C[CH]c1ncns1 + Clc1[c]nccc1, 3.515
C-Cl: O=CC(c1[c]cccn1)c1ncns1 + [Cl], 4.151
C-H: O=[C]C(c1ncns1)c1ncccc1Cl + [H], 3.891
C-H: O=C[C](c1ncns1)c1ncccc1Cl + [H], 3.528
C-H: O=CC(c1n[c]ns1)c1ncccc1Cl + [H], 4.916
C-H: O=CC(c1ncns1)c1n[c]ccc1Cl + [H], 4.739
C-H: O=CC(c1ncns1)c1nc[c]cc1Cl + [H], 4.948
C-H: O=CC(c1ncns1)c1ncc[c]c1Cl + [H], 4.956

**O=CC(c1nnco1)C(O)CC1CO1**

C-C: [CH]=O + OC([CH]c1nnco1)CC1CO1, 3.103
C-C: O=C[CH]C(O)CC1CO1 + [c]1nnco1, 4.551
C-C: O=C[CH]c1nnco1 + O[CH]CC1CO1, 3.069
C-O: O=CC([CH]CC1CO1)c1nnco1 + [OH], 4.288
C-C: O=CC([CH]O)c1nnco1 + [CH2]C1CO1, 3.663
C-C: [CH2]C(O)C(C=O)c1nnco1 + [CH]1CO1, 4.264
C-H: O=[C]C(c1nnco1)C(O)CC1CO1 + [H], 3.963
C-H: O=C[C](c1nnco1)C(O)CC1CO1 + [H], 3.615
C-H: O=CC(c1nn[c]o1)C(O)CC1CO1 + [H], 5.283
C-H: O=CC([C](O)CC1CO1)c1nnco1 + [H], 4.085
O-H: [O]C(CC1CO1)C(C=O)c1nnco1 + [H], 4.733
C-H: O=CC(c1nnco1)C(O)[CH]C1CO1 + [H], 4.372
C-H: O=CC(c1nnco1)C(O)C[C]1CO1 + [H], 4.531
C-H: O=CC(c1nnco1)C(O)CC1[CH]O1 + [H], 4.544

**O=CC1(B(O)O)CS1**

C-C: [CH]=O + OB(O)[C]1CS1, 3.264
C-B: O=C[C]1CS1 + O[B]O, 4.218
B-O: O=CC1([B]O)CS1 + [OH], 6.351
C-H: O=[C]C1(B(O)O)CS1 + [H], 3.821
O-H: [O]B(O)C1(C=O)CS1 + [H], 4.860
C-H: O=CC1(B(O)O)[CH]S1 + [H], 4.445

**O=CC1(Br)CCCCC1**

C-C: [CH]=O + Br[C]1CCCCC1, 3.509
C-Br: O=C[C]1CCCCC1 + [Br], 2.576
C-H: O=[C]C1(Br)CCCCC1 + [H], 3.959
C-H: O=CC1(Br)C[CH]CCC1 + [H], 4.314
C-H: O=CC1(Br)CC[CH]CC1 + [H], 4.298

**O=CC1(Br)CCCOC1**

C-C: [CH]=O + Br[C]1CCCOC1, 3.564
C-Br: O=C[C]1CCCOC1 + [Br], 2.665
C-H: O=[C]C1(Br)CCCOC1 + [H], 3.983
C-H: O=CC1(Br)[CH]CCOC1 + [H], 4.279
C-H: O=CC1(Br)C[CH]COC1 + [H], 4.367
C-H: O=CC1(Br)CC[CH]OC1 + [H], 4.221

**O=CC1(CO)CCCC(NCc2ccnnc2S)SC1**

C-C: [CH]=O + OC[C]1CCCC(NCc2ccnnc2S)SC1, 3.491
C-C: O=C[C]1CCCC(NCc2ccnnc2S)SC1 + [CH2]O, 3.279
C-O: [CH2]C1(C=O)CCCC(NCc2ccnnc2S)SC1 + [OH], 4.133
C-N: O=CC1(CO)CCC[CH]SC1 + [NH]Cc1ccnnc1S, 3.373
C-N: [NH]C1CCCC(C=O)(CO)CS1 + [CH2]c1ccnnc1S, 3.116
C-C: [CH2]NC1CCCC(C=O)(CO)CS1 + Sc1[c]ccnn1, 4.184
C-S: O=CC1(CO)CCCC(NCc2[c]nncc2)SC1 + [SH], 3.720
C-H: O=[C]C1(CO)CCCC(NCc2ccnnc2S)SC1 + [H], 3.866
C-H: O=CC1([CH]O)CCCC(NCc2ccnnc2S)SC1 + [H], 4.125
O-H: [O]CC1(C=O)CCCC(NCc2ccnnc2S)SC1 + [H], 4.641
C-H: O=CC1(CO)[CH]CCC(NCc2ccnnc2S)SC1 + [H], 4.153
C-H: O=CC1(CO)C[CH]CC(NCc2ccnnc2S)SC1 + [H], 4.188
C-H: O=CC1(CO)CC[CH]C(NCc2ccnnc2S)SC1 + [H], 4.215
C-H: O=CC1(CO)CCC[C](NCc2ccnnc2S)SC1 + [H], 3.867
N-H: O=CC1(CO)CCCC([N]Cc2ccnnc2S)SC1 + [H], 4.225
C-H: O=CC1(CO)CCCC(N[CH]c2ccnnc2S)SC1 + [H], 3.429
C-H: O=CC1(CO)CCCC(NCc2[c]cnnc2S)SC1 + [H], 4.865
C-H: O=CC1(CO)CCCC(NCc2c[c]nnc2S)SC1 + [H], 4.753
S-H: O=CC1(CO)CCCC(NCc2ccnnc2[S])SC1 + [H], 3.744
C-H: O=CC1(CO)[CH]SC(NCc2ccnnc2S)CCC1 + [H], 4.136